## Conformers of C#CCCC(=O)O[C@@H](C)CC(N)=O (calculated, gas phase, atoms numbered as in the SMILES, hydrogens last, machine-learned potential, ±0.4 kJ/mol)

conformer: shape | relative energy (kJ/mol)
1: C2-C3-C4-C5 60°; C3-C4-C5-O6 58°; C4-C5-O7-C8 179°; C5-O7-C8-C9 127°; O7-C8-C10-C11 64°; hydrogen bond N12-H···O6 2.10 Å | 0.00
2: C2-C3-C4-C5 -179°; C3-C4-C5-O6 -2°; C4-C5-O7-C8 -179°; C5-O7-C8-C9 163°; O7-C8-C10-C11 145°; hydrogen bond N12-H···O6 2.24 Å | 1.68
3: C2-C3-C4-C5 63°; C3-C4-C5-O6 -166°; C4-C5-O7-C8 179°; C5-O7-C8-C9 78°; O7-C8-C10-C11 -72° | 5.64
4: C2-C3-C4-C5 68°; C3-C4-C5-O6 54°; C4-C5-O7-C8 -177°; C5-O7-C8-C9 80°; O7-C8-C10-C11 76° | 6.26
5: C2-C3-C4-C5 179°; C3-C4-C5-O6 1°; C4-C5-O7-C8 -179°; C5-O7-C8-C9 159°; O7-C8-C10-C11 172° | 7.07